# Geometry (computed, isolated molecules, Å, at the energy minimum)

## COC/C=C/CB(O)O, C5H11BO3

Rotational constants (GHz): 4.283, 0.580, 0.554

20
COC/C=C/CB(O)O C5H11BO3
C -0.599 -2.679 -2.232
O -0.501 -1.508 -1.456
C -0.536 -1.801 -0.082
C -0.478 -0.545 0.726
C -0.490 0.688 0.219
C -0.375 1.939 1.035
B 1.090 2.535 1.048
O 2.182 1.793 0.706
O 1.278 3.823 1.444
H 0.224 -3.367 -2.015
H -1.545 -3.196 -2.047
H -0.551 -2.382 -3.275
H 0.307 -2.454 0.183
H -1.452 -2.356 0.161
H -0.444 -0.688 1.802
H -0.530 0.794 -0.859
H -1.068 2.704 0.681
H -0.650 1.737 2.075
H 1.931 0.903 0.442
H 2.208 4.060 1.444

## COC/C=C/CBr, C5H9BrO

Rotational constants (GHz): 3.906, 0.602, 0.539

16
COC/C=C/CBr C5H9BrO
C 0.104 -2.115 1.054
O -0.671 -2.129 -0.127
C -0.251 -1.149 -1.056
C -0.564 0.240 -0.594
C 0.354 1.194 -0.440
C 0.031 2.567 0.015
Br 0.855 2.905 1.762
H 1.158 -2.306 0.829
H 0.027 -1.161 1.579
H -0.276 -2.908 1.690
H -0.788 -1.373 -1.977
H 0.824 -1.243 -1.251
H -1.604 0.446 -0.361
H 1.397 0.981 -0.646
H 0.439 3.337 -0.631
H -1.035 2.716 0.153

## COC/C=C\CBr, C5H9BrO

Rotational constants (GHz): 3.139, 0.806, 0.686

16
COC/C=C\CBr C5H9BrO
C 0.782 1.847 -0.745
O 1.165 0.753 -1.555
C 0.946 -0.487 -0.909
C -0.515 -0.803 -0.811
C -1.231 -0.993 0.302
C -0.706 -0.957 1.690
Br -1.364 0.648 2.608
H 1.008 2.749 -1.306
H -0.284 1.823 -0.508
H 1.346 1.852 0.193
H 1.430 -0.484 0.073
H 1.445 -1.232 -1.527
H -1.031 -0.847 -1.763
H -2.294 -1.182 0.213
H 0.373 -0.903 1.753
H -1.070 -1.783 2.290

## COC/C=C/CC1CCC1, C9H16O

Rotational constants (GHz): 2.603, 0.577, 0.497

26
COC/C=C/CC1CCC1 C9H16O
C 2.272 2.010 -1.333
O 2.476 2.653 -0.094
C 2.465 1.741 0.992
C 1.107 1.166 1.246
C 0.833 -0.138 1.209
C -0.522 -0.733 1.421
C -1.027 -1.424 0.167
C -1.332 -0.556 -1.075
C -2.551 -1.463 -1.353
C -2.491 -1.917 0.122
H 2.335 2.774 -2.102
H 1.294 1.525 -1.383
H 3.044 1.254 -1.512
H 2.805 2.318 1.851
H 3.184 0.932 0.813
H 0.316 1.879 1.459
H 1.638 -0.831 0.977
H -0.491 -1.455 2.243
H -1.226 0.052 1.707
H -0.353 -2.239 -0.110
H -1.642 0.446 -0.772
H -0.566 -0.472 -1.843
H -2.292 -2.277 -2.028
H -3.466 -0.991 -1.703
H -2.687 -2.964 0.346
H -3.124 -1.292 0.753

## COC/C=C\CCC#N, C7H11NO

Rotational constants (GHz): 2.204, 0.980, 0.724

20
COC/C=C\CCC#N C7H11NO
C 2.084 1.269 0.998
O 1.263 0.155 0.722
C 0.282 -0.020 1.731
C -0.586 -1.191 1.381
C -1.326 -1.253 0.271
C -1.389 -0.180 -0.771
C -0.455 -0.510 -1.944
C -0.516 0.516 -2.983
N -0.583 1.348 -3.785
H 2.800 1.354 0.186
H 2.621 1.138 1.942
H 1.493 2.188 1.056
H -0.316 0.897 1.816
H 0.770 -0.180 2.697
H -0.588 -2.032 2.062
H -1.900 -2.153 0.081
H -1.090 0.780 -0.353
H -2.409 -0.078 -1.143
H -0.721 -1.469 -2.389
H 0.566 -0.579 -1.575

## COC/C=C/CCC(=O)O, C7H12O3

Rotational constants (GHz): 1.826, 0.790, 0.665

22
COC/C=C/CCC(=O)O C7H12O3
C 1.013 -2.152 1.570
O -0.320 -2.482 1.241
C -0.616 -2.227 -0.120
C -0.616 -0.764 -0.434
C 0.180 -0.204 -1.344
C 0.259 1.257 -1.676
C -0.569 2.153 -0.772
C -0.049 2.166 0.641
O 1.098 2.003 0.965
O -1.027 2.418 1.535
H 1.211 -1.084 1.451
H 1.160 -2.432 2.609
H 1.717 -2.709 0.945
H -1.604 -2.656 -0.284
H 0.100 -2.748 -0.768
H -1.295 -0.164 0.163
H 0.851 -0.848 -1.904
H 1.303 1.568 -1.620
H -0.052 1.410 -2.712
H -1.620 1.872 -0.763
H -0.522 3.185 -1.126
H -0.602 2.439 2.402